# Bond strengths, computed (gas phase, 298.15 K, machine-learned potential, ±0.02 eV)

## C=Cc1csc(C(N)=O)n1

| bond | radicals formed | bond dissociation enthalpy (eV) |
| --- | --- | --- |
| C-C | vinyl radical, [CH]=C + NC(=O)c1n[c]cs1 | 5.199 |
| C-H | C=Cc1[c]sc(C(N)=O)n1 + hydrogen atom, [H] | 5.145 |
| N-H | C=Cc1csc(C([NH])=O)n1 + hydrogen atom, [H] | 5.039 |
| C-H | [CH]=Cc1csc(C(N)=O)n1 + hydrogen atom, [H] | 4.872 |
| C-H | C=[C]c1csc(C(N)=O)n1 + hydrogen atom, [H] | 4.638 |
| C-N | C=Cc1csc([C]=O)n1 + amino radical, [NH2] | 4.496 |
| C-C | C=Cc1cs[c]n1 + N[C]=O | 4.442 |

## NCC1CCN(C(N)=O)C1

| bond | radicals formed | bond dissociation enthalpy (eV) |
| --- | --- | --- |
| N-H | [NH]C(=O)N1CCC(CN)C1 + hydrogen atom, [H] | 4.670 |
| N-H | [NH]CC1CCN(C(N)=O)C1 + hydrogen atom, [H] | 4.335 |
| C-H | NCC1[CH]CN(C(N)=O)C1 + hydrogen atom, [H] | 4.284 |
| C-H | NC[C]1CCN(C(N)=O)C1 + hydrogen atom, [H] | 4.217 |
| C-N | NCC1CCN([C]=O)C1 + amino radical, [NH2] | 4.186 |
| C-H | N[CH]C1CCN(C(N)=O)C1 + hydrogen atom, [H] | 4.009 |
| C-H | NCC1C[CH]N(C(N)=O)C1 + hydrogen atom, [H] | 3.994 |
| C-H | NCC1[CH]N(C(N)=O)CC1 + hydrogen atom, [H] | 3.955 |
| C-N | NCC1CC[N]C1 + N[C]=O | 3.888 |
| C-N | amino radical, [NH2] + [CH2]C1CCN(C(N)=O)C1 | 3.728 |
| C-C | [CH2]N + NC(=O)N1C[CH]CC1 | 3.543 |

## C#Cc1nccc(C(=O)OC)n1

| bond | radicals formed | bond dissociation enthalpy (eV) |
| --- | --- | --- |
| C-H | [C]#Cc1nccc(C(=O)OC)n1 + hydrogen atom, [H] | 5.810 |
| C-C | [C]#C + COC(=O)c1ccn[c]n1 | 5.772 |
| C-H | C#Cc1nc[c]c(C(=O)OC)n1 + hydrogen atom, [H] | 5.055 |
| C-H | C#Cc1n[c]cc(C(=O)OC)n1 + hydrogen atom, [H] | 4.657 |
| C-O | C#Cc1nccc([C]=O)n1 + methoxy radical, C[O] | 4.412 |
| C-H | C#Cc1nccc(C(=O)O[CH2])n1 + hydrogen atom, [H] | 4.312 |
| C-C | C#Cc1n[c]ccn1 + CO[C]=O | 4.270 |
| C-O | C#Cc1nccc(C([O])=O)n1 + methyl radical, [CH3] | 3.866 |

## COC(C)=NCC#N

| bond | radicals formed | bond dissociation enthalpy (eV) |
| --- | --- | --- |
| C-C | [CH2]N=C(C)OC + [C]#N | 4.669 |
| C-H | [CH2]OC(C)=NCC#N + hydrogen atom, [H] | 4.320 |
| C-O | methoxy radical, C[O] + C[C]=NCC#N | 4.254 |
| C-C | CO[C]=NCC#N + methyl radical, [CH3] | 4.196 |
| C-H | [CH2]C(=NCC#N)OC + hydrogen atom, [H] | 4.189 |
| C-H | COC(C)=N[CH]C#N + hydrogen atom, [H] | 3.581 |
| C-O | methyl radical, [CH3] + CC([O])=NCC#N | 3.252 |
| C-N | COC(C)=[N] + [CH2]C#N | 3.091 |

## C=CCCC(O)(C#N)c1ccc(F)cc1

| bond | radicals formed | bond dissociation enthalpy (eV) |
| --- | --- | --- |
| C-F | C=CCCC(O)(C#N)c1cc[c]cc1 + fluorine atom, [F] | 5.492 |
| C-H | C=CCCC(O)(C#N)c1c[c]c(F)cc1 + hydrogen atom, [H] | 4.997 |
| C-H | C=CCCC(O)(C#N)c1[c]cc(F)cc1 + hydrogen atom, [H] | 4.945 |
| C-H | [CH]=CCCC(O)(C#N)c1ccc(F)cc1 + hydrogen atom, [H] | 4.851 |
| O-H | C=CCCC([O])(C#N)c1ccc(F)cc1 + hydrogen atom, [H] | 4.714 |
| C-H | C=[C]CCC(O)(C#N)c1ccc(F)cc1 + hydrogen atom, [H] | 4.684 |
| C-C | C=CCC[C](O)c1ccc(F)cc1 + [C]#N | 4.435 |
| C-C | vinyl radical, [CH]=C + [CH2]CC(O)(C#N)c1ccc(F)cc1 | 4.390 |
| C-H | C=CC[CH]C(O)(C#N)c1ccc(F)cc1 + hydrogen atom, [H] | 4.367 |
| C-C | C=CCC[C](O)C#N + Fc1cc[c]cc1 | 3.949 |
| C-H | C=C[CH]CC(O)(C#N)c1ccc(F)cc1 + hydrogen atom, [H] | 3.697 |
| C-C | allyl radical, [CH2]C=C + [CH2]C(O)(C#N)c1ccc(F)cc1 | 3.410 |
| C-O | C=CCC[C](C#N)c1ccc(F)cc1 + hydroxyl radical, [OH] | 3.321 |
| C-C | [CH2]CC=C + N#C[C](O)c1ccc(F)cc1 | 3.049 |

## CN(Cc1ccccc1)C(=O)C[N+](=O)[O-]

| bond | radicals formed | bond dissociation enthalpy (eV) |
| --- | --- | --- |
| C-H | CN(Cc1[c]cccc1)C(=O)C[N+](=O)[O-] + hydrogen atom, [H] | 4.927 |
| C-H | CN(Cc1cc[c]cc1)C(=O)C[N+](=O)[O-] + hydrogen atom, [H] | 4.898 |
| C-H | CN(Cc1c[c]ccc1)C(=O)C[N+](=O)[O-] + hydrogen atom, [H] | 4.893 |
| C-H | CN(Cc1ccccc1)C(=O)[CH][N+](=O)[O-] + hydrogen atom, [H] | 4.209 |
| C-C | [CH2]N(C)C(=O)C[N+](=O)[O-] + phenyl radical, [c]1ccccc1 | 4.203 |
| C-N | C[N]Cc1ccccc1 + O=[C]C[N+](=O)[O-] | 4.085 |
| C-H | [CH2]N(Cc1ccccc1)C(=O)C[N+](=O)[O-] + hydrogen atom, [H] | 4.070 |
| C-N | methyl radical, [CH3] + O=C(C[N+](=O)[O-])[N]Cc1ccccc1 | 3.949 |
| C-H | CN([CH]c1ccccc1)C(=O)C[N+](=O)[O-] + hydrogen atom, [H] | 3.762 |
| C-C | CN([C]=O)Cc1ccccc1 + [CH2][N+](=O)[O-] | 3.571 |
| C-N | C[N]C(=O)C[N+](=O)[O-] + benzyl radical, [CH2]c1ccccc1 | 3.456 |
| C-N | [CH2]C(=O)N(C)Cc1ccccc1 + O=[N+][O-] | 2.374 |